Geometry of NC[C@@]1(N)C[C@@H](Br)C[C@H](NN)C1, C7H17BrN4, computed (isolated molecules, Å, at the energy minimum)

Rotational constants (GHz): 0.843, 0.430, 0.316

29
NC[C@@]1(N)C[C@@H](Br)C[C@H](NN)C1 C7H17BrN4
H -2.943 -0.045 -1.368
H -2.592 -2.267 -0.394
C 1.346 1.359 0.581
H 0.445 -1.236 -1.331
H -2.959 0.536 0.286
H 3.389 -0.708 1.619
C -1.032 -0.139 -0.418
C 1.054 -0.049 1.096
C -0.678 1.284 -0.888
H -0.603 -1.418 1.259
N -0.567 -1.186 -1.331
H -0.871 -0.982 -2.275
Br 1.214 3.338 -1.459
H -1.178 2.018 -0.249
N 3.238 -1.017 0.661
N 1.846 -1.038 0.360
H 1.519 -1.964 0.603
C -2.565 -0.249 -0.362
H -2.953 -1.653 1.066
C 0.814 1.529 -0.828
H 1.323 -0.079 2.164
H -0.971 0.249 1.687
C -0.433 -0.378 0.971
H 0.860 2.086 1.235
H 2.416 1.564 0.613
N -3.101 -1.527 0.074
H -1.049 1.431 -1.904
H 3.682 -0.345 0.053
H 1.346 0.884 -1.522